## Proton affinities, computed (isolated molecules, 298.15 K, from a machine-learned potential, ±0.5 kcal/mol)

### OCN(O)c1cnoc1

ion formed: atom; proton affinity (kcal/mol)
- OCN(O)c1c[nH+]oc1: N; 207.0
- OC[NH+](O)c1cnoc1: N; 199.2

### NCCNC(=O)OCF

- [NH3+]CCNC(=O)OCF: N; 226.9

### CCC(O)=CS(C)(=O)=O

- CCC(O)=CS(C)(=O)=[OH+]: O; 196.8